Geometry (computed, isolated molecules, Å, at the energy minimum)

23
C6H12O4S
H 1.5225 -0.4649 1.1245
H 1.9656 -2.1722 1.1815
H -1.7273 3.0456 0.2281
C -1.0268 0.2382 -0.4524
O -1.1018 -0.0081 0.9323
O -0.3764 2.1671 -2.0741
O 2.4944 -1.2239 -0.5260
H 0.1421 -2.8422 -0.1491
C -0.6729 2.8759 0.4273
H -0.5151 2.4755 1.4233
H -0.1032 3.7896 0.2752
H 0.4331 -0.6953 -1.8083
C 0.1706 -1.7778 0.0795
S -0.0484 1.7245 -0.7502
H -1.1018 -1.5415 -1.6610
O 1.3276 1.4595 -0.4177
C -0.3555 -0.9716 -1.1121
C 1.5807 -1.3820 0.5362
C -0.8331 -1.4020 1.1557
H 2.4499 -0.2975 -0.7831
H -1.7628 -1.9694 1.0675
H -0.4501 -1.4939 2.1702
H -2.0113 0.4665 -0.8671
SMILES: CS(=O)(=O)[C@H]1C[C@@H](CO)CO1

30
C9H14N4O3
H 2.9551 -3.1714 0.8718
O -0.7737 1.8196 1.0253
C -2.4065 -0.5245 -0.3990
H -2.4914 -0.6269 -1.4795
H -0.4333 -0.7638 -2.6753
H 2.3691 0.1902 -0.7526
N -0.1610 -2.8763 1.2293
C 0.2803 1.9828 0.2276
O 1.0120 2.9360 0.2516
H 2.6776 -2.3649 2.4077
H -1.8716 2.6075 2.5211
H -1.2701 0.5550 -3.5259
H -2.4889 0.5306 -0.1620
C -1.0144 2.9079 1.9306
H 1.9152 -3.9380 2.0942
C 1.0243 -2.3025 1.0737
H 2.1562 1.7362 -1.2887
C -0.4060 0.3019 -2.9190
N 1.7793 0.7970 -1.3067
C 0.4591 0.8083 -0.7640
H -1.2264 3.8152 1.3721
H -3.2128 -1.0833 0.0679
C 2.2145 -2.9947 1.6496
H 0.5129 0.5123 -3.4591
C -1.1132 -1.0980 0.0924
H -0.1446 3.0671 2.5617
C 0.1725 -0.5289 -0.0655
N -1.2325 -2.2584 0.7346
O -0.5100 1.1032 -1.7495
N 1.2281 -1.1391 0.4356
SMILES: COC(=O)[C@](N)(OC)c1nc(C)nnc1C

36
C11H20N2O2S
H -0.3478 -2.7698 1.9933
H -3.6687 -0.1004 -2.9659
O -3.1221 -1.9808 -2.1233
C -0.0926 0.0070 -0.0465
H 0.1332 0.0128 -1.1168
H -3.8973 -1.5506 -0.2098
C -3.3915 -1.0961 -1.0541
C -1.3633 -0.8297 0.0582
H 3.1586 -0.9568 0.7234
S -1.9616 -1.0092 1.7772
H 0.7773 1.9993 -1.7721
C -0.4555 -1.7737 2.4274
H 3.8292 0.0540 -1.1864
H 1.5754 3.4702 -1.2347
H 0.6199 3.1941 0.6834
H 2.6220 0.6532 1.1694
C 2.8068 0.3496 -0.9508
C -0.3523 1.4460 0.3895
H 1.6475 -1.4384 2.5990
H 2.1765 -0.1358 -1.6998
C 1.0515 -0.7383 0.6625
H -0.7118 1.4560 1.4179
O -2.3792 -0.2238 -0.7189
H 1.0626 -1.7375 0.2055
H -1.1646 1.8329 -0.2380
H 3.3953 2.2447 -0.5500
H 0.6923 0.0362 2.6422
C 1.4449 2.4116 -1.0098
C 0.7839 -0.9361 2.1538
H -0.6291 -1.8931 3.4958
C -4.0454 -0.8906 -2.3312
C 2.4590 -0.1583 0.4615
N 0.8443 2.2797 0.3207
H -1.1608 -1.8329 -0.3293
N 2.7401 1.7897 -1.1731
H -5.0767 -1.1851 -2.4699
SMILES: C1C[C@H]2CCS[C@@H](O[C@H]3CO3)[C@H]2CNCN1

36
C11H20N2O2S
C -1.7136 -0.5679 1.3045
C 4.0811 -2.7766 -0.8507
C -0.6219 0.5021 1.2406
H -0.9689 -0.2657 -1.3619
H -2.2402 -0.6482 0.3525
C 1.1514 -1.1208 0.5892
C -2.2603 2.2613 0.0897
H -1.1040 2.7506 -3.0335
H -2.4525 -0.2669 2.0535
S 0.0337 -2.5626 0.4765
H 5.0409 -3.1648 -0.5381
H -0.6924 -1.9019 2.6651
C 0.0262 0.1775 -1.2616
H 4.0213 -2.3605 -1.8474
H 0.7073 -0.4747 -1.8063
H -2.9926 2.9219 0.5563
C -1.2364 2.1153 -2.1580
N 0.0566 1.5083 -1.8674
H -0.1104 0.4670 2.2120
H 0.6061 1.4816 -2.7120
H -2.8140 1.3722 -0.2182
H -0.3949 2.6408 1.0984
C -1.2120 1.9177 1.1678
H 1.2400 0.9584 0.2881
N -1.8045 2.9321 -1.1178
H -1.9555 -2.6828 1.7179
C -1.1644 -1.9357 1.6802
H -1.9858 1.3529 -2.4068
O 2.9413 -3.5743 -0.4668
H -1.6899 2.0903 2.1363
H -1.1608 3.6760 -0.8816
H 3.3209 -2.3358 1.1960
O 2.2645 -1.3037 -0.2606
H 1.4957 -1.0594 1.6295
C 0.4685 0.1862 0.2053
C 3.1194 -2.3098 0.1294
SMILES: C1C[C@H]2CCS[C@@H](O[C@@H]3CO3)[C@H]2CNCN1

44
C12H25F2N3O2
C -1.6636 2.7419 0.0497
H -0.2207 0.9813 1.2896
H 2.0954 -1.5639 2.3147
C 0.2415 -0.4555 -0.2459
H -3.5499 -0.5987 0.4333
F 4.6136 1.1806 1.5699
C 0.0049 0.9863 0.2114
N -0.9864 -1.2449 -0.2454
H -1.7938 0.8323 -0.6604
H -1.8362 -3.0156 2.2325
H -3.6774 -1.7851 1.7328
H -1.5091 -2.5243 -3.3654
C 1.4539 -1.0670 0.4792
C -1.5320 -1.7478 -2.6006
H 2.0453 1.1676 -1.8972
H -0.9140 -0.9177 -2.9412
H -1.4240 -0.6970 1.6654
C -3.1820 -1.5602 0.7872
H -1.6908 -3.0838 -0.9178
O -1.2191 -2.7535 1.5451
H 0.5356 -0.3998 -1.2967
H 4.1891 1.6387 -0.3138
H 1.7325 -1.9984 -0.0228
C -1.6752 -1.5034 0.9739
H -3.4559 -2.3282 0.0661
H -2.5573 3.0319 -0.4992
H 2.4241 2.8411 -1.4916
C 2.3964 1.0798 0.8008
H -0.0521 -2.7458 -1.3899
H -1.9302 2.6066 1.1073
F 3.6524 3.0534 0.9893
N 1.2304 -1.2344 1.9023
H 2.1475 1.0358 1.8642
H 0.7819 2.3973 -1.9687
H -0.9590 3.5712 -0.0099
H -2.5546 -1.3838 -2.5056
O 2.5837 -0.2322 0.2882
C 3.7527 1.7323 0.6788
H 0.5309 -1.9535 2.0524
C 1.2955 1.8113 0.0407
C -1.0379 -2.2869 -1.2678
H 1.1444 2.7718 0.5384
C 1.6601 2.0677 -1.4187
N -1.0910 1.5525 -0.5547
SMILES: CCN([C@H]1[C@H](NC)[C@H](C)[C@H](C(F)F)O[C@H]1N)[C@@H](C)O

44
C12H25F2N3O2
H -0.5617 1.8227 -2.2461
H 2.6541 -2.8329 0.6117
C 0.5141 -1.1997 0.2986
H 2.8115 0.9627 0.2720
H 1.9404 -4.2105 -0.2511
H 1.1890 -2.2858 -1.2878
H 0.1077 3.8479 -0.6075
F -3.4774 -0.2388 1.3405
C 0.6155 -0.0226 -0.6904
C 2.1320 1.7673 -0.0232
H 0.6523 3.5294 1.6499
H -0.4219 -1.0893 -2.2145
H 2.0168 3.2163 -1.6464
C -1.9271 -1.2536 -0.1428
H -1.0019 -3.3074 1.4692
H -1.9597 -2.2598 2.5135
H -4.0280 -0.8627 -0.4628
C 2.5809 2.3269 -1.3728
F -3.7808 -2.3462 0.8473
H 2.4317 1.5977 -2.1682
H 2.2331 2.5333 0.7452
C -0.3078 2.1393 0.2798
H 1.2641 -1.0210 1.0798
H -1.2113 0.7907 -3.3547
H -1.0965 3.4077 1.8130
H 3.6391 2.5878 -1.3387
H 1.2520 -3.6750 1.2755
C -0.5255 -0.1249 -1.7035
O -0.5271 3.1403 -0.7415
H 1.5255 -0.1730 -1.2780
H -0.9838 -0.2552 1.4837
O -1.7992 -0.1528 -1.0340
H -1.8299 -2.1968 -0.6942
H -0.0548 2.1066 2.4205
H -0.2067 -2.3033 2.6892
C -0.1900 2.8369 1.6250
C 1.7129 -3.3336 0.3520
C -1.0235 -2.3384 1.9671
N 0.7778 1.2421 0.0189
C -0.8718 -1.2068 0.9591
N -0.4741 0.9078 -2.6747
N 0.7894 -2.4731 -0.3777
H -1.2207 1.5558 0.2558
C -3.3586 -1.1562 0.3434
SMILES: CCN([C@H]1[C@H](NC)[C@H](C)[C@@H](C(F)F)O[C@H]1N)[C@@H](C)O